## Computed conformers of FC(F)(F)O[C@H]1CNC[C@H]2CCCO[C@H]2C1 (gas phase, atoms numbered as in the SMILES, hydrogens last, ±0.1 kcal/mol)

| conformer | shape | energy above the lowest (kcal/mol) |
| --- | --- | --- |
| 1 | F1-C2-O5-C6 -177°; C2-O5-C6-C7 101°; C9 on C10 equatorial; C16 on C15 axial | 0.00 |
| 2 | F1-C2-O5-C6 -59°; C2-O5-C6-C7 119°; C9 on C10 equatorial; C16 on C15 axial | 0.40 |
| 3 | F1-C2-O5-C6 -165°; C2-O5-C6-C7 169°; C9 on C10 equatorial; C16 on C15 axial | 0.84 |
| 4 | F1-C2-O5-C6 81°; C2-O5-C6-C7 166°; C9 on C10 equatorial; C16 on C15 axial | 1.45 |
| 5 | F1-C2-O5-C6 40°; C2-O5-C6-C7 66°; C9 on C10 equatorial; C16 on C15 axial | 1.67 |